Calculated enthalpies of isomers (gas phase, 298.15 K)

C14H21N3OS (±0.013 eV):

isomer	enthalpy above the lowest of these (eV)
CC/C(=N/COc1ncsn1)C1C[C@@H]2CCC[C@H]2C1	0.405
CC/C(=N\COc1ncsn1)C1C[C@@H]2CCC[C@H]2C1	0.358
CC/C(=N/COc1ncsn1)[C@@H]1C[C@H]2CCC[C@H]2C1	0.034
CC/C(=N/COc1ncsn1)[C@H]1C[C@H]2CCC[C@H]2C1	0.000

C9H15F (±0.02 eV):

isomer	enthalpy above the lowest of these (eV)
FC[C@@H]1CC[C@@H](C2CC2)C1	0.732
F[C@@H]1C[C@H]2CCCCC[C@H]21	0.418
C=C[C@@H]1CC[C@@H](C)C[C@@H]1F	0.043
C=C(C)[C@H]1CC[C@@H](F)CC1	0.000

C6H9BrO2 (±0.008 eV):

isomer	enthalpy above the lowest of these (eV)
C=C[C@@H](Br)O/C=C\CO	0.023
C=C[C@@H](Br)O/C=C/CO	0.000

C9H10 (±0.008 eV):

isomer	enthalpy above the lowest of these (eV)
C#C[C@@H]1CC[C@H](C#C)C1	0.002
C#C[C@@H]1CC[C@@H](C#C)C1	0.000

C6H9NS (±0.008 eV):

isomer	enthalpy above the lowest of these (eV)
CC#C[C@@H]1N[C@@H]1SC	0.006
CC#C[C@@H]1N[C@H]1SC	0.000

C17H22BClO4 (±0.014 eV):

isomer	enthalpy above the lowest of these (eV)
OCC[C@@H]1CCC[C@@H](OCC#Cc2ccc(B(O)O)cc2Cl)C1	0.010
OCC[C@@H]1CCC[C@H](OCC#Cc2ccc(B(O)O)cc2Cl)C1	0.000

C10H8OS (±0.01 eV):

isomer	enthalpy above the lowest of these (eV)
C#CCC(=O)/C=C\c1cccs1	0.188
C#CCC(=O)/C=C/c1cccs1	0.000

C11H9F3N6O2 (±0.014 eV):

isomer	enthalpy above the lowest of these (eV)
O=C(c1cnncn1)[C@@H]([C@H](CO)c1cnncn1)C(F)(F)F	0.029
O=C(c1cnncn1)[C@@H]([C@@H](CO)c1cnncn1)C(F)(F)F	0.000